**Acidities (computed, isolated molecules, 298.15 K, ±2 kJ/mol)**

CN(C)C1CCC(=O)C(Br)C1

ion formed	atom	deprotonation enthalpy (kJ/mol)
CN(C)C1CCC(=O)[C-](Br)C1	C	1488.0
CN(C)C1C[CH-]C(=O)C(Br)C1	C	1495.5

O=C(OC1Cc2ncnc(Br)c2CO1)c1ccc2c(c1)NCC2

ion formed	atom	deprotonation enthalpy (kJ/mol)
O=C(OC1Cc2ncnc(Br)c2CO1)c1ccc2c(c1)[N-]CC2	N	1490.8

O=S(=O)(Nc1cc2cnncc2nn1)c1ccnnn1

ion formed	atom	deprotonation enthalpy (kJ/mol)
O=S(=O)([N-]c1cc2cnncc2nn1)c1ccnnn1	N	1298.0

CSC1CC([N+](=O)[O-])CO1

ion formed	atom	deprotonation enthalpy (kJ/mol)
CSC1C[C-]([N+](=O)[O-])CO1	C	1462.1

CNc1cncc(F)c1

ion formed	atom	deprotonation enthalpy (kJ/mol)
C[N-]c1cncc(F)c1	N	1482.7

CCC(=O)Nc1cccc(C=O)c1

ion formed	atom	deprotonation enthalpy (kJ/mol)
CCC(=O)[N-]c1cccc(C=O)c1	N	1428.5
C[CH-]C(=O)Nc1cccc(C=O)c1	C	1512.2

O=S(=O)(Nc1ccccc1F)C1CCCC2CCCCC2O1

ion formed	atom	deprotonation enthalpy (kJ/mol)
O=S(=O)([N-]c1ccccc1F)C1CCCC2CCCCC2O1	N	1388.7
O=S(=O)(Nc1ccccc1F)[C-]1CCCC2CCCCC2O1	C	1517.3

C=CC(NC(=O)c1ccccc1)[N+](=O)[O-]

ion formed	atom	deprotonation enthalpy (kJ/mol)
C=C[C-](NC(=O)c1ccccc1)[N+](=O)[O-]	C	1401.2
C=CC([N-]C(=O)c1ccccc1)[N+](=O)[O-]	N	1409.8